Calculated geometry of N#CCC1=C[C@H](c2ccc(C(F)(F)F)cc2)C1, C13H10F3N (isolated molecules, Å, at the energy minimum)

27
N#CCC1=C[C@H](c2ccc(C(F)(F)F)cc2)C1 C13H10F3N
F -3.890 2.912 -1.399
C -0.948 0.880 1.706
H 2.941 -0.459 1.320
C 3.123 -2.454 -1.127
H -1.980 1.501 -1.957
H 4.033 -2.661 -0.560
F -2.730 4.336 -0.279
C 2.112 -1.783 -0.256
H 0.708 -1.087 2.083
C -2.280 2.058 0.092
N 2.182 -4.701 -2.086
H -0.266 -0.196 -1.427
C 2.188 -0.495 0.532
C -3.291 3.118 -0.222
H -2.385 2.395 2.208
C -0.337 0.144 0.691
H 0.197 -2.901 -0.079
H 2.236 0.417 -0.062
C -1.913 1.834 1.414
C 2.612 -3.711 -1.671
C -1.684 1.331 -0.933
H -0.669 0.700 2.736
C 0.868 -2.081 0.136
C 0.734 -0.854 1.018
H 3.410 -1.803 -1.955
C -0.720 0.378 -0.630
F -4.251 3.183 0.709

Rotational constants (GHz): 1.315, 0.170, 0.161